Computed bond dissociation enthalpy by substituent (gas phase, 298.15 K, ±0.5 kcal/mol)

{"substituent": "amino", "molecule": "Nc1cccnc1O[N+](=O)[O-]", "product": "Nc1cc[c]nc1O[N+](=O)[O-] + [H]", "bond_dissociation_enthalpy_kcal_per_mol": 109.6}
{"substituent": "acetamido", "molecule": "CC(=O)Nc1cccnc1O[N+](=O)[O-]", "product": "CC(=O)Nc1cc[c]nc1O[N+](=O)[O-] + [H]", "bond_dissociation_enthalpy_kcal_per_mol": 109.7}
{"substituent": "tert-butyl", "molecule": "CC(C)(C)c1cccnc1O[N+](=O)[O-]", "product": "CC(C)(C)c1cc[c]nc1O[N+](=O)[O-] + [H]", "bond_dissociation_enthalpy_kcal_per_mol": 108.9}
{"substituent": "aminomethyl", "molecule": "NCc1cccnc1O[N+](=O)[O-]", "product": "NCc1cc[c]nc1O[N+](=O)[O-] + [H]", "bond_dissociation_enthalpy_kcal_per_mol": 108.8}
{"substituent": "ethynyl", "molecule": "C#Cc1cccnc1O[N+](=O)[O-]", "product": "C#Cc1cc[c]nc1O[N+](=O)[O-] + [H]", "bond_dissociation_enthalpy_kcal_per_mol": 109.1}

{"substituent": "bromo", "molecule": "C#CCC(Br)(OC)OC", "product": "C#CCC(Br)(O[CH2])OC + [H]", "bond_dissociation_enthalpy_kcal_per_mol": 99.1}
{"substituent": "methyl", "molecule": "C#CCC(C)(OC)OC", "product": "C#CCC(C)(O[CH2])OC + [H]", "bond_dissociation_enthalpy_kcal_per_mol": 96.4}
{"substituent": "4-cyanophenyl", "molecule": "C#CCC(OC)(OC)c1ccc(C#N)cc1", "product": "C#CCC(O[CH2])(OC)c1ccc(C#N)cc1 + [H]", "bond_dissociation_enthalpy_kcal_per_mol": 97.6}
{"substituent": "propargyl", "molecule": "C#CCC(CC#C)(OC)OC", "product": "C#CCC(CC#C)(O[CH2])OC + [H]", "bond_dissociation_enthalpy_kcal_per_mol": 97.2}
{"substituent": "methoxycarbonyl", "molecule": "C#CCC(OC)(OC)C(=O)OC", "product": "C#CCC(O[CH2])(OC)C(=O)OC + [H]", "bond_dissociation_enthalpy_kcal_per_mol": 97.5}

{"substituent": "methyl", "molecule": "CC(O)CC(=O)CN(C)C", "product": "CC(O)C[C]=O + [CH2]N(C)C", "bond_dissociation_enthalpy_kcal_per_mol": 75.8}
{"substituent": "hydroxy", "molecule": "CN(C)CC(=O)CC(O)O", "product": "[CH2]N(C)C + O=[C]CC(O)O", "bond_dissociation_enthalpy_kcal_per_mol": 77.3}
{"substituent": "H", "molecule": "CN(C)CC(=O)CCO", "product": "[CH2]N(C)C + O=[C]CCO", "bond_dissociation_enthalpy_kcal_per_mol": 75.9}
{"substituent": "trifluoromethoxy", "molecule": "CN(C)CC(=O)CC(O)OC(F)(F)F", "product": "[CH2]N(C)C + O=[C]CC(O)OC(F)(F)F", "bond_dissociation_enthalpy_kcal_per_mol": 79.7}
{"substituent": "aminomethyl", "molecule": "CN(C)CC(=O)CC(O)CN", "product": "[CH2]N(C)C + NCC(O)C[C]=O", "bond_dissociation_enthalpy_kcal_per_mol": 75.9}